Electron affinities of radicals (calculated, isolated molecules, 298.15 K, ±0.5 kcal/mol)

{"radical": "C=CC1CCCC(C[NH])O1", "anion": "C=CC1CCCC(C[NH-])O1", "electron_affinity_kcal_per_mol": 20.5}
{"radical": "C=CC1CCC[C](S(C)(=O)=O)O1", "anion": "C=CC1CCC[C-](S(C)(=O)=O)O1", "electron_affinity_kcal_per_mol": 38.1}
{"radical": "[CH2]C(=O)NC1CCCC(C=C)O1", "anion": "C=CC1CCCC(NC([CH2-])=O)O1", "electron_affinity_kcal_per_mol": 38.2}
{"radical": "C=CC1CCCC(C[O])O1", "anion": "C=CC1CCCC(C[O-])O1", "electron_affinity_kcal_per_mol": 46.1}
{"radical": "[CH2]S(=O)(=O)C1CCCC(C=C)O1", "anion": "C=CC1CCCC(S([CH2-])(=O)=O)O1", "electron_affinity_kcal_per_mol": 52.4}
{"radical": "C=CC1CCCC([N]C(C)=O)O1", "anion": "C=CC1CCCC([N-]C(C)=O)O1", "electron_affinity_kcal_per_mol": 70.1}